Bonds broken and formed (computed, isolated molecules, 298.15 K, bond dissociation enthalpies in kcal/mol, from a machine-learned potential, ±0.5 kcal/mol):

Fc1cocc1Br + CCl (chloromethane) -> CF (fluoromethane) + Clc1cocc1Br
Broken: F-C in Fc1cocc1Br 127.0, C-Cl in CCl (chloromethane) 83.6
Formed: F-C in CF (fluoromethane) 110.3, C-Cl in Clc1cocc1Br 101.3
ΔH = 210.6 - 211.6 = -1.0 kcal/mol